Calculated heats of reaction (gas phase, 298.15 K, ±0.8 kcal/mol)

| reaction | type | ΔH (kcal/mol) |
| --- | --- | --- |
| CN(C)c1ccccc1C1CC1 + ClCl = CN(CCl)c1ccccc1C1CC1 + Cl | chlorination of a saturated carbon | -33.1 |
| CN(C)c1ccccc1C1CC1 + O[N+](=O)[O-] = CN(C)c1c(C2CC2)cccc1[N+](=O)[O-] + O | nitration of the aromatic ring with nitric acid | -25.9 |
| CN(C)c1ccccc1C1CC1 + [H][H] = CC(C)c1ccccc1N(C)C | opening of the three-membered ring with hydrogen | -35.9 |
| CN(C)c1ccccc1C1CC1 + [H][H] = CCCc1ccccc1N(C)C | opening of the three-membered ring with hydrogen | -35.4 |
| CN(C)c1ccccc1C1CC1 + ClCl = CN(C)c1cc(Cl)ccc1C1CC1 + Cl | chlorination of the aromatic ring | -29.0 |
| CN(C)c1ccccc1C1CC1 + ClCl = CN(C)c1cccc(Cl)c1C1CC1 + Cl | chlorination of the aromatic ring | -28.3 |
| CN(C)c1ccccc1C1CC1 + ClCl = CN(C)c1ccccc1C1(Cl)CC1 + Cl | chlorination of a saturated carbon | -28.6 |
| CN(C)c1ccccc1C1CC1 + O[N+](=O)[O-] = CN(C)c1cc([N+](=O)[O-])ccc1C1CC1 + O | nitration of the aromatic ring with nitric acid | -30.9 |